Acidities, computed (gas phase, 298.15 K, ±0.5 kcal/mol)

CC(=O)C(=O)CC1CO1

ion formed	atom	deprotonation enthalpy (kcal/mol)
CC(=O)C(=O)[CH-]C1CO1	C	345.3
[CH2-]C(=O)C(=O)CC1CO1	C	350.6

CC(=O)C(=O)CCCl

ion formed	atom	deprotonation enthalpy (kcal/mol)
[CH2-]C(=O)C(=O)CCCl	C	349.4

CC(=O)C(=O)CCF

ion formed	atom	deprotonation enthalpy (kcal/mol)
CC(=O)C(=O)[CH-]CF	C	345.4
[CH2-]C(=O)C(=O)CCF	C	350.6

CC(=O)C(=O)CCO

ion formed	atom	deprotonation enthalpy (kcal/mol)
[CH2-]C(=O)C(=O)CCO	C	344.2
CC(=O)C(=O)[CH-]CO	C	345.0

COCCC(=O)C(C)=O

ion formed	atom	deprotonation enthalpy (kcal/mol)
COC[CH-]C(=O)C(C)=O	C	348.2
[CH2-]C(=O)C(=O)CCOC	C	353.7

CSCC(=O)C(C)=O

ion formed	atom	deprotonation enthalpy (kcal/mol)
CS[CH-]C(=O)C(C)=O	C	345.3
[CH2-]C(=O)C(=O)CSC	C	352.3

NCCC(=O)C(=O)CF

ion formed	atom	deprotonation enthalpy (kcal/mol)
NC[CH-]C(=O)C(=O)CF	C	342.7
NCCC(=O)C(=O)[CH-]F	C	347.8

O=CCC(=O)C(=O)CO

ion formed	atom	deprotonation enthalpy (kcal/mol)
O=C[CH-]C(=O)C(=O)CO	C	322.4
O=CCC(=O)C(=O)[CH-]O	C	336.3
O=CCC(=O)C(=O)C[O-]	O	352.3

C#CCC(=O)C(=O)O

ion formed	atom	deprotonation enthalpy (kcal/mol)
C#C[CH-]C(=O)C(=O)O	C	326.0
C#CCC(=O)C(=O)[O-]	O	331.0
[C-]#CCC(=O)C(=O)O	C	367.0

C=C(C)CC(=O)C(=O)O

ion formed	atom	deprotonation enthalpy (kcal/mol)
C=C(C)[CH-]C(=O)C(=O)O	C	330.2
C=C(C)CC(=O)C(=O)[O-]	O	333.7

CC#CCC(=O)C(=O)O

ion formed	atom	deprotonation enthalpy (kcal/mol)
CC#C[CH-]C(=O)C(=O)O	C	329.3
CC#CCC(=O)C(=O)[O-]	O	333.1

CP(C)CC(=O)C(=O)O

ion formed	atom	deprotonation enthalpy (kcal/mol)
CP(C)CC(=O)C(=O)[O-]	O	332.3
CP(C)[CH-]C(=O)C(=O)O	C	335.2